Geometry, calculated (gas phase, Å, at the energy minimum)

32
C14H15ClO2
Cl -4.36 -2.73 -2.40
H -0.39 0.78 2.27
H -3.39 -0.87 -4.32
O -0.06 -1.92 1.83
H 0.58 -1.14 3.69
C 2.64 1.89 2.67
C 0.65 0.44 2.18
H 3.23 2.48 3.35
H 1.85 -1.75 0.93
C -1.63 -0.01 -3.42
H -1.42 0.63 -4.27
O 1.05 0.50 0.82
C 0.40 1.56 0.11
C 0.69 -1.00 2.62
C -2.15 -1.67 -1.26
H 1.19 1.39 4.10
H 0.81 1.12 -3.30
H 1.75 -2.91 2.36
C 1.37 -2.03 1.85
C 0.91 1.60 -1.29
C -2.98 -1.67 -2.37
H 2.98 1.79 1.65
H -2.34 -2.33 -0.43
H -0.39 -0.86 -0.38
H 0.60 2.51 0.61
H -0.68 1.39 0.12
H 1.78 2.22 -1.47
C -2.73 -0.85 -3.46
C -1.05 -0.82 -1.24
C 1.52 1.29 3.07
C 0.37 0.95 -2.33
C -0.78 0.03 -2.31
SMILES: C=C[C@@H](OC/C=C\c1ccc(Cl)cc1)[C@@H]1CO1

35
C14H18ClNO
H 0.06 3.59 2.57
H 2.11 0.98 -0.34
H -1.61 -4.05 -3.44
H 1.11 -0.77 -1.46
C -0.72 -2.27 -2.62
H -0.49 0.79 3.67
H 3.47 -0.04 2.68
H -0.69 3.14 4.20
C -2.89 -0.92 -3.70
Cl -4.00 -3.17 -4.70
H -0.34 0.40 1.17
H -3.74 -0.40 -4.13
H 0.69 -1.25 3.36
H 2.85 1.60 2.41
C 1.27 1.68 -0.41
H -0.72 1.67 -1.35
C -0.26 2.83 3.26
C 2.59 0.60 2.75
C 0.22 -0.19 -1.68
N 1.54 0.06 1.90
O 0.84 2.06 0.89
C -1.69 -2.98 -3.31
C 0.16 1.06 -1.21
H -2.00 0.85 -2.91
C 1.11 -1.25 2.34
C -1.91 -0.22 -3.01
H 2.29 0.66 3.81
H 1.61 2.60 -0.88
C -0.15 1.53 2.96
H 1.95 -1.93 2.33
C -2.78 -2.30 -3.84
H 0.35 -1.64 1.66
H 0.13 -2.80 -2.20
C -0.82 -0.88 -2.45
C 0.44 0.98 1.69
SMILES: C=C[C@@H](OC/C=C/c1ccc(Cl)cc1)N(C)C

31
C13H15ClOS
C -0.45 -1.87 -0.06
C -2.57 0.55 -0.63
H 0.86 -1.15 3.00
C -1.44 3.00 -1.30
H 3.62 0.05 0.33
H -3.84 1.68 0.70
O 0.91 -1.90 0.37
C 3.59 -1.99 0.86
Cl -3.02 4.38 0.41
C 1.56 -0.66 0.25
H -3.03 -0.40 -0.39
H 0.83 0.47 3.72
C 3.02 -0.84 0.48
S 0.89 0.62 1.37
H -0.20 1.89 -2.63
H -0.90 -0.60 -3.27
C -0.99 1.84 -1.90
C -0.54 -1.71 -1.54
C -1.53 0.59 -1.56
H -0.98 -1.08 0.47
H -0.13 -2.52 -2.13
H -1.01 3.96 -1.55
C -3.03 1.71 -0.02
C -2.46 2.93 -0.36
C -0.98 -0.62 -2.19
H 2.36 -0.20 3.11
C 1.28 -0.15 2.95
H 4.66 -2.04 1.02
H -0.86 -2.84 0.25
H 3.00 -2.88 1.01
H 1.39 -0.22 -0.74
SMILES: C=C[C@@H](OC/C=C\c1ccc(Cl)cc1)SC

29
C12H12ClNO3
H 1.11 3.85 1.60
C 0.88 3.38 0.65
C 0.37 0.05 2.14
H 1.61 -3.27 0.11
H -1.22 0.07 0.70
H -1.01 -4.54 -0.88
C 0.78 1.99 0.57
C 0.51 1.41 -0.67
C -0.35 -3.82 -0.43
C -1.02 -2.59 0.11
O -1.39 -1.03 -1.65
Cl 0.13 4.56 -3.08
C 0.99 1.19 1.79
H -1.81 -2.84 0.83
H 0.67 -0.42 3.06
H 1.41 -4.90 -0.75
O -0.12 -1.69 0.60
N -1.84 -2.00 -1.07
H -1.44 -1.06 2.05
O -2.87 -2.58 -1.33
C 0.68 4.18 -0.47
C 0.38 3.57 -1.68
C 0.96 -4.00 -0.35
H 0.09 1.74 -2.75
H 0.75 5.26 -0.40
C 0.30 2.19 -1.79
C -0.71 -0.63 1.37
H 0.47 0.33 -0.77
H 1.71 1.60 2.49
SMILES: C=C[C@@H](OC/C=C\c1ccc(Cl)cc1)[N+](=O)[O-]

35
C14H18FNO
C 2.44 -0.10 1.29
C 1.44 0.18 2.33
H -0.54 2.00 -2.44
H -1.28 -1.95 -3.65
H -0.82 1.00 -3.88
H -2.80 0.02 -0.35
H -1.36 -1.44 -1.23
O 0.28 -0.20 -1.19
N -1.81 0.32 -2.16
H 0.97 -1.97 -4.59
H 2.79 -0.24 3.94
C 0.87 0.31 4.69
C -0.41 0.71 4.33
H 1.57 -0.92 -3.19
H 1.10 -2.09 -1.00
C -0.86 -0.72 -1.89
H 3.46 0.18 1.55
H 0.27 -1.47 0.44
H 1.13 0.22 5.73
C 0.14 0.60 2.01
H -0.13 0.75 0.98
F -1.30 0.96 5.30
C 0.92 -1.19 -0.40
C 0.76 -1.44 -3.67
H -1.79 1.20 2.78
C -2.43 0.84 -0.96
C -1.28 1.40 -2.98
H -1.75 1.45 -0.36
C 2.23 -0.66 0.10
C 1.79 0.06 3.68
C -0.47 -1.43 -3.15
H -3.28 1.46 -1.24
C -0.79 0.86 3.01
H -2.11 2.05 -3.27
H 3.08 -0.78 -0.57
SMILES: C=C[C@@H](OC/C=C\c1ccc(F)cc1)N(C)C

41
C16H23NO
C -1.00 -3.00 0.63
H -2.04 -2.73 -2.66
C 3.72 3.18 -0.07
H 0.02 -2.64 0.48
H 4.43 1.15 2.55
C 0.28 1.81 0.55
C 2.36 2.92 -0.16
C 3.85 1.66 1.78
C 1.72 2.04 0.70
C -0.50 1.00 1.28
C -2.66 -0.32 -1.60
O -2.32 -0.50 0.76
H -2.72 0.84 -3.37
H -1.05 0.52 -2.66
H -2.29 1.51 0.24
H 2.03 0.72 2.37
H -1.36 -2.66 1.60
H -1.36 -4.12 -1.81
C -3.34 -2.99 -0.26
H -0.20 2.37 -0.26
N 5.87 2.75 0.99
H 4.20 3.87 -0.75
H -4.00 -2.70 -1.07
H 6.18 3.63 0.61
H -0.39 -2.66 -2.03
H -0.08 0.41 2.09
C -2.12 0.39 -2.59
C -1.86 -0.96 -0.51
H -3.34 -4.08 -0.19
C -1.97 0.84 1.04
H 6.26 2.58 1.90
H -0.98 -4.09 0.63
C -1.40 -3.03 -1.83
H -3.74 -2.59 0.67
C 4.49 2.55 0.92
H 1.79 3.43 -0.93
H -3.73 -0.43 -1.54
C 2.49 1.41 1.68
H -2.53 1.10 1.94
H -0.80 -0.67 -0.64
C -1.91 -2.50 -0.49
SMILES: C=C[C@@H](OC/C=C/c1ccc(N)cc1)C(C)(C)C